Tautomeric equilibria (calculated, gas phase, 298.15 K, from a machine-learned potential, ±2 kJ/mol)

tautomer A,tautomer B,ΔH (A to B) (kJ/mol),ΔG (A to B) (kJ/mol)
C=CCOC(O)=CC(F)(F)F,C=CCOC(=O)CC(F)(F)F,-96.1,-97.2